Calculated conformers of C=C[C@@H](OC(=O)Cc1ccc(N)cc1)P(C)C (isolated molecules, atoms numbered as in the SMILES, hydrogens last, ±0.1 kcal/mol)

{"conformer": "1", "shape": "C1-C2-C3-O4 -7°; C2-C3-O4-C5 -93°; C3-O4-C5-O6 -5°; O4-C5-C7-C8 -76°; C5-C7-C8-C9 -73°", "relative_energy_kcal_per_mol": 0.00}
{"conformer": "2", "shape": "C1-C2-C3-O4 1°; C2-C3-O4-C5 -128°; C3-O4-C5-O6 -3°; O4-C5-C7-C8 -77°; C5-C7-C8-C9 102°", "relative_energy_kcal_per_mol": 0.42}
{"conformer": "3", "shape": "C1-C2-C3-O4 132°; C2-C3-O4-C5 -129°; C3-O4-C5-O6 6°; O4-C5-C7-C8 81°; C5-C7-C8-C9 -91°", "relative_energy_kcal_per_mol": 0.85}
{"conformer": "4", "shape": "C1-C2-C3-O4 131°; C2-C3-O4-C5 -125°; C3-O4-C5-O6 5°; O4-C5-C7-C8 83°; C5-C7-C8-C9 78°", "relative_energy_kcal_per_mol": 0.89}
{"conformer": "5", "shape": "C1-C2-C3-O4 133°; C2-C3-O4-C5 -122°; C3-O4-C5-O6 -5°; O4-C5-C7-C8 -81°; C5-C7-C8-C9 -75°", "relative_energy_kcal_per_mol": 2.46}